## Conformers, computed (isolated molecules, atoms numbered as in the SMILES, hydrogens last, ±0.4 kJ/mol)

### c1ncc2c(n1)CCNCCC2

conformer: shape; ΔE (kJ/mol)
1: differs in other angles; 0.00
2: differs in other angles; 2.87
3: differs in other angles; 6.23
4: differs in other angles; 23.45
5: differs in other angles; 24.17

### CC(=O)NCOC(=O)CCO

conformer: shape | ΔE (kJ/mol)
1: C1-C2-N4-C5 -174°; C2-N4-C5-O6 90°; N4-C5-O6-C7 69°; C5-O6-C7-O8 -2°; O6-C7-C9-C10 172°; hydrogen bond O11-H···O8 2.17 Å | 0.00
2: C1-C2-N4-C5 173°; C2-N4-C5-O6 -75°; N4-C5-O6-C7 -68°; C5-O6-C7-O8 -3°; O6-C7-C9-C10 -64° | 7.15
3: C1-C2-N4-C5 172°; C2-N4-C5-O6 -69°; N4-C5-O6-C7 128°; C5-O6-C7-O8 14°; O6-C7-C9-C10 105°; hydrogen bond O11-H···O3 1.95 Å | 8.06
4: C1-C2-N4-C5 -174°; C2-N4-C5-O6 92°; N4-C5-O6-C7 69°; C5-O6-C7-O8 -1°; O6-C7-C9-C10 149° | 9.48
5: C1-C2-N4-C5 174°; C2-N4-C5-O6 -91°; N4-C5-O6-C7 -70°; C5-O6-C7-O8 3°; O6-C7-C9-C10 46° | 11.09

### CS(=O)(=O)CSCc1cccs1

1: C1-S2-C5-S6 -60°; S2-C5-S6-C7 -75°; C5-S6-C7-C8 -53°; S6-C7-C8-C9 106° | 0.00
2: C1-S2-C5-S6 -62°; S2-C5-S6-C7 -75°; C5-S6-C7-C8 -55°; S6-C7-C8-C9 -67° | 5.85
3: C1-S2-C5-S6 175°; S2-C5-S6-C7 -78°; C5-S6-C7-C8 -49°; S6-C7-C8-C9 109° | 8.42
4: C1-S2-C5-S6 61°; S2-C5-S6-C7 -126°; C5-S6-C7-C8 63°; S6-C7-C8-C9 -102° | 12.85
5: C1-S2-C5-S6 58°; S2-C5-S6-C7 76°; C5-S6-C7-C8 -146°; S6-C7-C8-C9 -96° | 13.49